Bond lengths and angles (computed, gas phase, atoms numbered as in the SMILES, hydrogens last):

**C=C(S)/C=C\Br**

bond: length (Å)
C1=C2: 1.336
C2-S3: 1.771
C2-C4: 1.467
C4=C5: 1.334
C5-Br6: 1.880
C1-H7: 1.080
C1-H8: 1.080
S3-H9: 1.338
C4-H10: 1.084
C5-H11: 1.078

angle: value (degrees)
C1-C2-S3: 119.7
C1-C2-C4: 124.2
S3-C2-C4: 116.0
C2-C4-C5: 127.5
C4-C5-Br6: 125.5

**CN(/C=C\CO)CC=O**

bond: length (Å)
C1-N2: 1.454
N2-C3: 1.377
C3=C4: 1.350
C4-C5: 1.499
C5-O6: 1.433
N2-C7: 1.438
C7-C8: 1.515
C8=O9: 1.206
C1-H10: 1.092
C1-H11: 1.087
C1-H12: 1.089
C3-H13: 1.083
C4-H14: 1.081
C5-H15: 1.091
C5-H16: 1.090
O6-H17: 0.961
C7-H18: 1.095
C7-H19: 1.086
C8-H20: 1.104

angle: value (degrees)
C1-N2-C3: 116.6
C1-N2-C7: 114.6
C3-N2-C7: 121.1
N2-C3-C4: 132.2
C3-C4-C5: 130.0
C4-C5-O6: 114.1
N2-C7-C8: 114.8
C7-C8-O9: 124.0